Conformers, computed (isolated molecules, atoms numbered as in the SMILES, hydrogens last, ±0.1 kcal/mol)

CC(=O)Oc1ccc2ccc(C(C)(C)C)nc2c1:

| conformer | shape | ΔE (kcal/mol) |
| --- | --- | --- |
| 1 | C1-C2-O4-C5 -180°; C2-O4-C5-C6 -62°; C10-C11-C12-C13 -59° | 0.00 |
| 2 | C1-C2-O4-C5 -179°; C2-O4-C5-C6 91°; C10-C11-C12-C13 6° | 0.42 |
| 3 | C1-C2-O4-C5 1°; C2-O4-C5-C6 -96°; C10-C11-C12-C13 180° | 3.91 |
| 4 | C1-C2-O4-C5 0°; C2-O4-C5-C6 93°; C10-C11-C12-C13 -3° | 3.92 |

C[Si](C)(C)C1=C[C@H](c2ccccc2)C1:

| conformer | shape | ΔE (kcal/mol) |
| --- | --- | --- |
| 1 | C1-Si2-C5-C6 -121°; C6-C7-C8-C9 -41° | 0.00 |
| 2 | C1-Si2-C5-C6 0°; C6-C7-C8-C9 144° | 0.03 |